Computed reaction energies (isolated molecules, 298.15 K, from a machine-learned potential, ±3 kJ/mol)

reaction: type; heat of reaction (kJ/mol); Gibbs energy of reaction (kJ/mol)
C=CC(OC(C)=O)c1ccc([N+](=O)[O-])cc1 + water (O) -> C=CC(O)c1ccc([N+](=O)[O-])cc1 + acetic acid (CC(=O)O): hydrolysis of the C(=O)-O bond; 11.4; 3.9
C=CC(OC(C)=O)c1ccncc1 + nitric acid (O[N+](=O)[O-]) -> C=CC(OC(C)=O)c1ccnc([N+](=O)[O-])c1 + water (O): nitration of the aromatic ring with nitric acid; -120.7; -114.0
C=CC(OC)OC(=O)CC(C)=O + hydrogen ([H][H]) -> C=CC(OC)OC(=O)CC(C)O: hydrogenation of the C=O bond; -68.7; -28.9
C=CC(OC)OC(=O)CC1CO1 + bromine (BrBr) -> COC(OC(=O)CC1CO1)C(Br)CBr: addition of bromine to the C=C bond; -120.7; -68.8
C=CC(OC)OC(C)=O + water (O) -> COC(OC(C)=O)C(C)O: addition of water to the C=C bond; -59.9; -11.6
C=CC(S)OC(=O)CP(C)C + water (O) -> CC(O)C(S)OC(=O)CP(C)C: addition of water to the C=C bond; -62.2; -12.6
C=CC([SiH3])OC(C)=O + methane (C) -> propene (C=CC) + CC(=O)OC[SiH3]: exchange of groups with methane; 18.7; 6.9
C=CCC(=O)OC(C=C)OC + 1,3-butadiene (C=CC=C) -> C=CCC(=O)OC(OC)C1CC=CCC1: Diels-Alder reaction with 1,3-butadiene; -177.0; -113.6
C=CCC(=O)OC(C=C)c1ccc([N+](=O)[O-])cc1 + hydrogen bromide (Br) -> C=CCC(=O)OC(c1ccc([N+](=O)[O-])cc1)C(C)Br: addition of hydrogen bromide to the C=C bond; -80.6; -33.6
C=CCC(=O)OC(C=C)c1ccco1 + bromine (BrBr) -> C=CCC(=O)OC(c1ccco1)C(Br)CBr: addition of bromine to the C=C bond; -119.0; -69.0
C=CCC(C=C)OC(=O)CC(C)=O + methylamine (CN) -> C=CCC(C=C)OC(=O)CC(C)=NC + water (O): imine formation with methylamine; -4.4; -1.1
C=CCC(C=C)OC(=O)COC + chlorine (ClCl) -> C=CC(Cl)C(C=C)OC(=O)COC + hydrogen chloride (Cl): chlorination of a saturated carbon; -120.6; -118.1